Bond strengths of C1CC2CCC(C1)C2 (calculated, gas phase, 298.15 K, ±1.9 kJ/mol)

bond: radicals formed, bond dissociation enthalpy (kJ/mol)
- C-H: C1C[C]2CCC(C1)C2 + hydrogen atom ([H]), 429
- C-H: [CH]1C2CCCC1CC2 + hydrogen atom ([H]), 424
- C-H: [CH]1CCC2CCC1C2 + hydrogen atom ([H]), 414
- C-H: [CH]1CC2CCCC1C2 + hydrogen atom ([H]), 409
- C-H: [CH]1CC2CCC(C1)C2 + hydrogen atom ([H]), 408